## Reaction enthalpies from bond strengths, calculated (isolated molecules, 298.15 K, bond dissociation enthalpies in kJ/mol, ±1.9 kJ/mol)

CCC=CC(=O)OC + Br (hydrogen bromide) → CCBr (bromoethane) + C=CC(=O)OC
Broken: C-C in CCC=CC(=O)OC 430.1, Br-H in Br (hydrogen bromide) 364.7
Formed: C-Br in CCBr (bromoethane) 296.5, C-H in C=CC(=O)OC 470.0
ΔH = 794.8 - 766.5 = 28.3 kJ/mol

CCC=CC(N)=O + S (hydrogen sulfide) → CS (methanethiol) + CC=CC(N)=O
Broken: C-C in CCC=CC(N)=O 308.0, S-H in S (hydrogen sulfide) 380.5
Formed: C-S in CS (methanethiol) 311.1, C-H in CC=CC(N)=O 359.5
ΔH = 688.5 - 670.6 = 17.9 kJ/mol

CCC=CCC + O (water) → CCO (ethanol) + C=CCC (1-butene)
Broken: C-C in CCC=CCC 420.5, O-H in O (water) 496.4
Formed: C-O in CCO (ethanol) 392.7, C-H in C=CCC (1-butene) 466.1
ΔH = 916.9 - 858.8 = 58.1 kJ/mol

CCC=CCC1CCC1 + C (methane) → CC=CCC1CCC1 + CC (ethane)
Broken: C-C in CCC=CCC1CCC1 419.8, C-H in C (methane) 438.0
Formed: C-C in CC=CCC1CCC1 424.6, C-H in CC (ethane) 422.8
ΔH = 857.8 - 847.4 = 10.4 kJ/mol

CCC=CCCC + Cl (hydrogen chloride) → CCCC=CCCl + C (methane)
Broken: C-C in CCC=CCCC 313.3, Cl-H in Cl (hydrogen chloride) 431.1
Formed: C-Cl in CCCC=CCCl 292.6, C-H in C (methane) 438.0
ΔH = 744.4 - 730.6 = 13.8 kJ/mol